# Bond lengths and angles (calculated, isolated molecules, atoms numbered as in the SMILES, hydrogens last)

## c1nc(CSC2CCCCCC2)co1

bond: length (Å)
- C1:N2: 1.289
- N2:C3: 1.397
- C3-C4: 1.484
- C4-S5: 1.816
- S5-C6: 1.821
- C6-C7: 1.527
- C7-C8: 1.529
- C8-C9: 1.529
- C9-C10: 1.530
- C10-C11: 1.530
- C11-C12: 1.531
- C3:C13: 1.352
- C13:O14: 1.367
- O14:C1: 1.348
- C12-C6: 1.526

angle: value (degrees)
- N2-C1-O14: 115.0
- C1-N2-C3: 104.2
- N2-C3-C4: 121.8
- N2-C3-C13: 108.3
- C4-C3-C13: 129.9
- C3-C4-S5: 114.5
- C4-S5-C6: 102.5
- S5-C6-C7: 105.0
- S5-C6-C12: 112.3
- C7-C6-C12: 115.4
- C6-C7-C8: 115.5
- C7-C8-C9: 113.4
- C8-C9-C10: 115.2
- C9-C10-C11: 115.5

## OC[C@]12NCS[C@H]1[C@H](CC#Cc1ccccn1)C[C@@H]1CSCC[C@H]12

bond: length (Å)
- O1-C2: 1.411
- C2-C3: 1.545
- C3-N4: 1.468
- N4-C5: 1.443
- C5-S6: 1.855
- S6-C7: 1.824
- C7-C8: 1.533
- C8-C9: 1.543
- C9-C10: 1.461
- C10#C11: 1.209
- C11-C12: 1.432
- C12:C13: 1.395
- C13:C14: 1.387
- C14:C15: 1.388
- C15:C16: 1.390
- C16:N17: 1.334
- C8-C18: 1.523
- C18-C19: 1.521
- C19-C20: 1.521
- C20-S21: 1.819
- S21-C22: 1.814
- C22-C23: 1.520
- C23-C24: 1.546
- C7-C3: 1.552
- N17:C12: 1.347
- C24-C19: 1.532
- C24-C3: 1.536

angle: value (degrees)
- O1-C2-C3: 113.3
- C2-C3-N4: 108.4
- C2-C3-C7: 107.4
- C2-C3-C24: 109.3
- N4-C3-C7: 107.5
- N4-C3-C24: 111.1
- C7-C3-C24: 113.0
- C3-N4-C5: 109.0
- N4-C5-S6: 108.4
- C5-S6-C7: 92.2
- S6-C7-C8: 110.8
- S6-C7-C3: 105.1
- C8-C7-C3: 117.0
- C7-C8-C9: 110.2

## CC(C)(C)/C=C/[C@H]1C[C@H]1Oc1ccccc1

bond: length (Å)
- C1-C2: 1.524
- C2-C3: 1.533
- C2-C4: 1.531
- C2-C5: 1.506
- C5=C6: 1.334
- C6-C7: 1.474
- C7-C8: 1.517
- C8-C9: 1.484
- C9-O10: 1.398
- O10-C11: 1.368
- C11:C12: 1.391
- C12:C13: 1.393
- C13:C14: 1.388
- C14:C15: 1.394
- C15:C16: 1.386
- C9-C7: 1.512
- C16:C11: 1.394

angle: value (degrees)
- C1-C2-C3: 109.1
- C1-C2-C4: 109.6
- C1-C2-C5: 112.3
- C3-C2-C4: 109.1
- C3-C2-C5: 107.8
- C4-C2-C5: 108.9
- C2-C5-C6: 126.5
- C5-C6-C7: 123.8
- C6-C7-C8: 119.6
- C6-C7-C9: 118.2
- C8-C7-C9: 58.7
- C7-C8-C9: 60.5
- C8-C9-O10: 115.2
- C8-C9-C7: 60.9

## CC(C)(C)/C=C\[C@H]1C[C@H]1Oc1ccccc1

bond: length (Å)
- C1-C2: 1.530
- C2-C3: 1.532
- C2-C4: 1.532
- C2-C5: 1.518
- C5=C6: 1.339
- C6-C7: 1.474
- C7-C8: 1.521
- C8-C9: 1.481
- C9-O10: 1.395
- O10-C11: 1.369
- C11:C12: 1.394
- C12:C13: 1.386
- C13:C14: 1.394
- C14:C15: 1.387
- C15:C16: 1.394
- C9-C7: 1.514
- C16:C11: 1.391

angle: value (degrees)
- C1-C2-C3: 108.1
- C1-C2-C4: 108.2
- C1-C2-C5: 108.0
- C3-C2-C4: 110.1
- C3-C2-C5: 111.1
- C4-C2-C5: 111.3
- C2-C5-C6: 129.3
- C5-C6-C7: 128.1
- C6-C7-C8: 118.6
- C6-C7-C9: 119.0
- C8-C7-C9: 58.4
- C7-C8-C9: 60.6
- C8-C9-O10: 115.4
- C8-C9-C7: 61.0

## NC[C@]12COCC[C@H]1C[C@H]2NC(=O)n1cncn1

bond: length (Å)
- N1-C2: 1.460
- C2-C3: 1.522
- C3-C4: 1.526
- C4-O5: 1.416
- O5-C6: 1.417
- C6-C7: 1.518
- C7-C8: 1.517
- C8-C9: 1.550
- C9-C10: 1.532
- C10-N11: 1.444
- N11-C12: 1.337
- C12=O13: 1.213
- C12-N14: 1.425
- N14:C15: 1.351
- C15:N16: 1.313
- N16:C17: 1.365
- C17:N18: 1.316
- C8-C3: 1.554
- N18:N14: 1.359
- C10-C3: 1.549

angle: value (degrees)
- N1-C2-C3: 111.6
- C2-C3-C4: 110.9
- C2-C3-C8: 118.0
- C2-C3-C10: 117.6
- C4-C3-C8: 109.8
- C4-C3-C10: 112.3
- C8-C3-C10: 86.0
- C3-C4-O5: 112.2
- C4-O5-C6: 110.3
- O5-C6-C7: 110.8
- C6-C7-C8: 111.6
- C7-C8-C9: 121.1
- C7-C8-C3: 116.9
- C9-C8-C3: 88.5